Calculated isomers (isolated molecules, 298.15 K)

C7H13ClO2 (±1.9 kJ/mol)

| isomer | relative enthalpy (kJ/mol) |
| --- | --- |
| C=C(C)COCOCCCl | 218 |
| CC(=O)O[C@@H](Cl)CC(C)C | 35 |
| CC(C)[C@@H](Cl)CCC(=O)O | 0 |

C6H3ClN2 (±1.7 kJ/mol)

| isomer | relative enthalpy (kJ/mol) |
| --- | --- |
| N#Cc1ccncc1Cl | 17 |
| N#Cc1ccc(Cl)cn1 | 13 |
| N#Cc1cccc(Cl)n1 | 5 |
| N#Cc1ccc(Cl)nc1 | 0 |

C11H13ClN2O3 (±3 kJ/mol)

| isomer | relative enthalpy (kJ/mol) |
| --- | --- |
| C=C(N)c1cc([C@@H](C)[N+](=O)[O-])cc(Cl)c1OC | 382 |
| CO/C(Cc1ccc([N+](=O)[O-])cc1)=N/CCCl | 356 |
| CN(CCCl)C(=O)Cc1ccc([N+](=O)[O-])cc1 | 286 |
| O=C(c1oncc1Cl)[C@@H]1C[C@@H]2CCNC[C@@H]2O1 | 282 |
| CC(=O)NCC[C@@H](Cl)c1ccc([N+](=O)[O-])cc1 | 247 |
| COC(=O)[C@@H](N)C(=O)NCc1ccc(Cl)cc1 | 0 |

C13H18O (±3 kJ/mol)

| isomer | relative enthalpy (kJ/mol) |
| --- | --- |
| C[C@@H](c1ccccc1)[C@@H]1CCCCO1 | 31 |
| Cc1cc2c(cc1CCCO)CCC2 | 11 |
| CC(C)(C)CC(=O)Cc1ccccc1 | 5 |
| Cc1ccc(CC(=O)C(C)(C)C)cc1 | 0 |

C6H10ClNO2 (±0.8 kJ/mol)

| isomer | relative enthalpy (kJ/mol) |
| --- | --- |
| CO/C(CC=O)=N\CCCl | 20 |
| CO/C(CC=O)=N/CCCl | 0 |

C15H20ClN5O2 (±1.4 kJ/mol)

| isomer | relative enthalpy (kJ/mol) |
| --- | --- |
| CCO[C@@H](C(N)=O)[C@@H](c1ccc2c(C)cnnc2n1)[C@H](Cl)NC | 18 |
| CCO[C@@H](C(N)=O)[C@H](c1ccc2c(C)cnnc2n1)[C@@H](Cl)NC | 10 |
| CCO[C@@H](C(N)=O)[C@@H](c1ccc2c(C)cnnc2n1)[C@@H](Cl)NC | 4 |
| CCO[C@@H](C(N)=O)[C@H](c1ccc2c(C)cnnc2n1)[C@H](Cl)NC | 0 |

C8H13ClOS (±0.9 kJ/mol)

| isomer | relative enthalpy (kJ/mol) |
| --- | --- |
| C=C[C@@H](CCl)OC/C=C/SC | 3 |
| C=C[C@@H](CCl)OC/C=C\SC | 0 |

C7H12ClNO3S (±1 kJ/mol)

| isomer | relative enthalpy (kJ/mol) |
| --- | --- |
| C=C([C@@H]1CCOC[C@@H]1Cl)S(N)(=O)=O | 18 |
| C=C([C@@H]1CCOC[C@H]1Cl)S(N)(=O)=O | 0 |